## Torsional profiles, calculated (gas phase, the rest relaxed at each angle, atoms numbered as in the SMILES, hydrogens last, ±0.1 kcal/mol)

### Clc1ccc(C2=NNCC2)cc1

C4-C5-C6-N7 angle (degrees)  relative energy (kcal/mol)
0                            0.0
30                           0.9
60                           3.6
90                           5.4
120                          3.6
150                          0.9
180                          0.0
210                          0.9
240                          3.6
270                          5.4
300                          3.6
330                          0.9

### COc1ccc([C@@H]2C=CC=CC2=O)cc1

C1-O2-C3-C4 angle (degrees)  relative energy (kcal/mol)
0                            0.1
30                           1.1
60                           2.8
90                           3.1
120                          2.8
150                          1.1
180                          0.0
210                          1.3
240                          2.9
270                          3.2
300                          2.9
330                          1.2

### C[Si](C)(C)[C@@H]1CNC1=O

C1-Si2-C5-C6 angle (degrees)  relative energy (kcal/mol)
0                             2.1
30                            0.6
60                            0.1
90                            1.8
120                           2.1
150                           0.6
180                           0.1
210                           1.8
240                           2.1
270                           0.6
300                           0.1
330                           1.8